Computed electron affinities of radicals (gas phase, 298.15 K, from a machine-learned potential, ±0.5 kcal/mol)

radical	anion	electron affinity (kcal/mol)
O=C(O)[C](CF)Nc1ccccc1	O=C(O)[C-](CF)Nc1ccccc1	44.0
[CH2]C(=O)c1cscc1C=C	C=Cc1cscc1C([CH2-])=O	50.5